Vibrations, computed (gas phase, harmonic)

NC(=O)CO[SiH2]C1CC1, C5H11NO2Si:

Frequencies (harmonic, cm-1): 24, 43, 52, 98, 141, 166, 232, 247, 286, 370, 445, 534, 541, 607, 679, 695, 765, 809, 837, 852, 868, 888, 924, 934, 966, 1035, 1037, 1069, 1091, 1100, 1134, 1136, 1206, 1216, 1274, 1324, 1375, 1413, 1481, 1493, 1513, 1607, 1774, 2217, 2277, 3034, 3084, 3138, 3143, 3156, 3225, 3239, 3609, 3752
Zero-point energy: 420 kJ/mol
Entropy at 298.15 K (vibrations below 60 cm^-1 counted as 60): 436.9 J/(mol K)
Rotational constants (GHz): 3.170, 0.621, 0.547

NC(=O)CO[SiH2]C=O, C3H7NO3Si:

Frequencies (harmonic, cm-1): 41, 56, 100, 130, 165, 220, 278, 420, 444, 462, 491, 529, 557, 630, 716, 734, 822, 876, 910, 927, 962, 1034, 1102, 1169, 1294, 1381, 1395, 1421, 1491, 1638, 1691, 1768, 2246, 2270, 2874, 3050, 3124, 3550, 3708
Zero-point energy: 279 kJ/mol
Entropy at 298.15 K (vibrations below 60 cm^-1 counted as 60): 407.2 J/(mol K)
Rotational constants (GHz): 2.982, 1.087, 0.840

NC(=O)CO[SiH2]CO, C3H9NO3Si:

Frequencies (harmonic, cm-1): 49, 55, 105, 119, 168, 235, 270, 281, 352, 398, 460, 521, 558, 582, 656, 697, 756, 817, 826, 874, 938, 959, 1037, 1038, 1098, 1160, 1188, 1239, 1293, 1378, 1384, 1414, 1483, 1494, 1632, 1766, 2236, 2294, 3000, 3035, 3046, 3113, 3571, 3718, 3843
Zero-point energy: 342 kJ/mol
Entropy at 298.15 K (vibrations below 60 cm^-1 counted as 60): 415.6 J/(mol K)
Rotational constants (GHz): 2.680, 1.109, 0.867

NC(=O)CO[SiH2][SiH3], C2H9NO2Si2:

Frequencies (harmonic, cm-1): 32, 40, 66, 93, 109, 181, 269, 284, 376, 421, 462, 530, 535, 542, 627, 676, 739, 844, 856, 889, 921, 952, 957, 982, 1033, 1099, 1122, 1273, 1376, 1414, 1491, 1607, 1776, 2219, 2219, 2243, 2252, 2255, 3035, 3085, 3610, 3752
Zero-point energy: 295 kJ/mol
Entropy at 298.15 K (vibrations below 60 cm^-1 counted as 60): 428.0 J/(mol K)
Rotational constants (GHz): 4.783, 0.677, 0.603

NC(=O)[SiH2]OCCCO, C4H11NO3Si:

Frequencies (harmonic, cm-1): 56, 66, 92, 116, 173, 186, 250, 292, 345, 357, 377, 433, 502, 516, 563, 665, 684, 732, 774, 793, 850, 898, 913, 943, 951, 985, 1105, 1118, 1122, 1145, 1244, 1259, 1319, 1354, 1388, 1408, 1422, 1456, 1477, 1515, 1526, 1647, 1683, 2267, 2301, 3018, 3028, 3037, 3078, 3092, 3111, 3477, 3650, 3769
Zero-point energy: 422 kJ/mol
Entropy at 298.15 K (vibrations below 60 cm^-1 counted as 60): 429.9 J/(mol K)
Rotational constants (GHz): 2.020, 0.944, 0.744

NC(=O)[SiH2]OCCO, C3H9NO3Si:

Frequencies (harmonic, cm-1): 62, 78, 104, 139, 163, 202, 287, 334, 369, 374, 446, 500, 515, 668, 682, 733, 780, 788, 893, 898, 949, 958, 1068, 1104, 1124, 1152, 1240, 1297, 1345, 1400, 1410, 1434, 1504, 1517, 1642, 1685, 2267, 2307, 3010, 3050, 3077, 3121, 3508, 3663, 3828
Zero-point energy: 345 kJ/mol
Entropy at 298.15 K (vibrations below 60 cm^-1 counted as 60): 411.1 J/(mol K)
Rotational constants (GHz): 2.720, 1.130, 0.866